**Bond dissociation enthalpies of CS(=O)(=O)c1ccc(F)cc1CN, computed (isolated molecules, 298.15 K, ±2 kJ/mol)**

{"bond": "C-S", "radicals_formed": "methyl radical, [CH3] + NCc1cc(F)ccc1[S](=O)=O", "bond_dissociation_enthalpy_kj_per_mol": 301.2}
{"bond": "C-N", "radicals_formed": "[CH2]c1cc(F)ccc1S(C)(=O)=O + amino radical, [NH2]", "bond_dissociation_enthalpy_kj_per_mol": 312.1}
{"bond": "C-H", "radicals_formed": "CS(=O)(=O)c1ccc(F)cc1[CH]N + hydrogen atom, [H]", "bond_dissociation_enthalpy_kj_per_mol": 331.6}
{"bond": "C-S", "radicals_formed": "C[S](=O)=O + NCc1[c]ccc(F)c1", "bond_dissociation_enthalpy_kj_per_mol": 348.5}
{"bond": "C-C", "radicals_formed": "CS(=O)(=O)c1[c]cc(F)cc1 + [CH2]N", "bond_dissociation_enthalpy_kj_per_mol": 407.4}
{"bond": "N-H", "radicals_formed": "CS(=O)(=O)c1ccc(F)cc1C[NH] + hydrogen atom, [H]", "bond_dissociation_enthalpy_kj_per_mol": 420.5}
{"bond": "C-H", "radicals_formed": "[CH2]S(=O)(=O)c1ccc(F)cc1CN + hydrogen atom, [H]", "bond_dissociation_enthalpy_kj_per_mol": 435.3}
{"bond": "C-H", "radicals_formed": "CS(=O)(=O)c1[c]cc(F)cc1CN + hydrogen atom, [H]", "bond_dissociation_enthalpy_kj_per_mol": 479.5}
{"bond": "C-H", "radicals_formed": "CS(=O)(=O)c1ccc(F)[c]c1CN + hydrogen atom, [H]", "bond_dissociation_enthalpy_kj_per_mol": 482.3}
{"bond": "C-H", "radicals_formed": "CS(=O)(=O)c1c[c]c(F)cc1CN + hydrogen atom, [H]", "bond_dissociation_enthalpy_kj_per_mol": 485.3}
{"bond": "C-F", "radicals_formed": "CS(=O)(=O)c1cc[c]cc1CN + fluorine atom, [F]", "bond_dissociation_enthalpy_kj_per_mol": 529.2}